# Calculated conformers (gas phase, atoms numbered as in the SMILES, hydrogens last, ±0.4 kJ/mol)

## C=CCO/C=C\c1ccc(F)cc1

conformer: shape | energy above the lowest (kJ/mol)
1: C1-C2-C3-O4 2°; C2-C3-O4-C5 81°; C3-O4-C5-C6 -169°; C5-C6-C7-C8 -180° | 0.0
2: C1-C2-C3-O4 -127°; C2-C3-O4-C5 70°; C3-O4-C5-C6 -177°; C5-C6-C7-C8 179° | 1.2
3: C1-C2-C3-O4 123°; C2-C3-O4-C5 -72°; C3-O4-C5-C6 170°; C5-C6-C7-C8 4° | 1.4
4: C1-C2-C3-O4 -4°; C2-C3-O4-C5 174°; C3-O4-C5-C6 175°; C5-C6-C7-C8 174° | 2.9
5: C1-C2-C3-O4 2°; C2-C3-O4-C5 -177°; C3-O4-C5-C6 -177°; C5-C6-C7-C8 179° | 3.1

## C=COCBr

1: C1-C2-O3-C4 -4°; C2-O3-C4-Br5 77° | 0.0
2: C1-C2-O3-C4 -171°; C2-O3-C4-Br5 74° | 3.8
3: C1-C2-O3-C4 169°; C2-O3-C4-Br5 73° | 4.3
4: C1-C2-O3-C4 0°; C2-O3-C4-Br5 -179° | 12.0